Heats of reaction, computed (isolated molecules, 298.15 K, machine-learned potential, ±4 kJ/mol):

reaction	heat of reaction (kJ/mol)	ΔG (kJ/mol)
CC(=O)C(C)(Oc1noc(F)n1)C(C#N)C(F)(F)F + water, O -> CC(=O)C(C)(Oc1noc(F)n1)C(C(N)=O)C(F)(F)F	-90.4	-41.4
CC(=O)C(C)(Oc1noc(F)n1)C(C#N)C(F)(F)F + hydroxylamine, NO -> CC(=NO)C(C)(Oc1noc(F)n1)C(C#N)C(F)(F)F + water, O	-51.2	-43.5
CC(=O)C(C)(Oc1noc(F)n1)C(C#N)C(F)(F)F + methane, C -> CC(=O)C(C)(CC#N)Oc1noc(F)n1 + CC(F)(F)F	-38.0	-47.7
CC(=O)C(C)(Oc1noc(F)n1)C(C#N)C(F)(F)F + methylamine, CN -> CN=C(C)C(C)(Oc1noc(F)n1)C(C#N)C(F)(F)F + water, O	-7.4	-1.3